Conformers (calculated, isolated molecules, atoms numbered as in the SMILES, hydrogens last, from a machine-learned potential, ±0.1 kcal/mol)

C=CC/C(=N/CC(F)(F)F)OC

conformer: shape, energy above the lowest (kcal/mol)
1: C1-C2-C3-C4 -7°; C2-C3-C4-N5 103°; C4-N5-C6-C7 -178°; N5-C6-C7-F8 -61°; C3-C4-O11-C12 -11°, 0.00
2: C1-C2-C3-C4 -9°; C2-C3-C4-N5 102°; C4-N5-C6-C7 178°; N5-C6-C7-F8 -60°; C3-C4-O11-C12 -9°, 0.01
3: C1-C2-C3-C4 129°; C2-C3-C4-N5 99°; C4-N5-C6-C7 -177°; N5-C6-C7-F8 60°; C3-C4-O11-C12 -11°, 0.10
4: C1-C2-C3-C4 128°; C2-C3-C4-N5 97°; C4-N5-C6-C7 175°; N5-C6-C7-F8 -60°; C3-C4-O11-C12 -9°, 0.12
5: C1-C2-C3-C4 129°; C2-C3-C4-N5 4°; C4-N5-C6-C7 -178°; N5-C6-C7-F8 -61°; C3-C4-O11-C12 3°, 0.52

C=CC/C(=N\CC(F)(F)F)OC

1: C1-C2-C3-C4 -2°; C2-C3-C4-N5 83°; C4-N5-C6-C7 -174°; N5-C6-C7-F8 -61°; C3-C4-O11-C12 177°, 0.00
2: C1-C2-C3-C4 120°; C2-C3-C4-N5 -85°; C4-N5-C6-C7 -177°; N5-C6-C7-F8 60°; C3-C4-O11-C12 -177°, 0.13
3: C1-C2-C3-C4 126°; C2-C3-C4-N5 -84°; C4-N5-C6-C7 -102°; N5-C6-C7-F8 -58°; C3-C4-O11-C12 -177°, 0.16

COC(=O)CNc1cccc(Cl)c1

1: C1-O2-C3-O4 1°; O2-C3-C5-N6 -170°; C3-C5-N6-C7 -164°; C5-N6-C7-C8 164°, 0.00
2: C1-O2-C3-O4 -1°; O2-C3-C5-N6 170°; C3-C5-N6-C7 161°; C5-N6-C7-C8 19°, 0.19
3: C1-O2-C3-O4 0°; O2-C3-C5-N6 -156°; C3-C5-N6-C7 63°; C5-N6-C7-C8 -162°, 1.00
4: C1-O2-C3-O4 -1°; O2-C3-C5-N6 156°; C3-C5-N6-C7 -63°; C5-N6-C7-C8 -21°, 1.23
5: C1-O2-C3-O4 2°; O2-C3-C5-N6 36°; C3-C5-N6-C7 57°; C5-N6-C7-C8 19°, 1.39

C[C@@H](CO)Oc1nnc(NCc2nnno2)o1

1: C1-C2-C3-O4 32°; C2-C3-O4-H24 62°; C1-C2-O5-C6 -71°; C2-O5-C6-N7 -9°; N8-C9-N10-C11 11°; hydrogen bond O4-H···N7 1.92 Å, 0.00
2: C1-C2-C3-O4 54°; C2-C3-O4-H24 66°; C1-C2-O5-C6 155°; C2-O5-C6-N7 -1°; N8-C9-N10-C11 15°, 0.36
3: C1-C2-C3-O4 57°; C2-C3-O4-H24 62°; C1-C2-O5-C6 79°; C2-O5-C6-N7 4°; N8-C9-N10-C11 12°, 2.73
4: C1-C2-C3-O4 57°; C2-C3-O4-H24 64°; C1-C2-O5-C6 80°; C2-O5-C6-N7 2°; N8-C9-N10-C11 139°, 3.08
5: C1-C2-C3-O4 -70°; C2-C3-O4-H24 -78°; C1-C2-O5-C6 158°; C2-O5-C6-N7 -2°; N8-C9-N10-C11 12°, 3.22

CC(C)C[C@@H](F)[SiH3]

1: C1-C2-C4-C5 62°; C2-C4-C5-F6 58°, 0.00
2: C1-C2-C4-C5 179°; C2-C4-C5-F6 -178°, 0.65
3: C1-C2-C4-C5 173°; C2-C4-C5-F6 73°, 0.94
4: C1-C2-C4-C5 -175°; C2-C4-C5-F6 -76°, 0.99
5: C1-C2-C4-C5 61°; C2-C4-C5-F6 70°, 1.55

CO[C@@H]1C[C@H]1C(=O)N[C@@H]1CNC[C@@H]1S(C)(=O)=O

1: C1-O2-C3-C4 152°; C4-C5-C6-O7 26°; C5-C6-N8-C9 -175°; C6-N8-C9-C10 -141°; C12-C13-S14-C15 165°; hydrogen bond N8-H···O16 2.26 Å, 0.00
2: C1-O2-C3-C4 -83°; C4-C5-C6-O7 27°; C5-C6-N8-C9 -173°; C6-N8-C9-C10 -141°; C12-C13-S14-C15 166°; hydrogen bond N8-H···O16 2.26 Å, 0.53
3: C1-O2-C3-C4 -83°; C4-C5-C6-O7 33°; C5-C6-N8-C9 178°; C6-N8-C9-C10 -93°; C12-C13-S14-C15 -177°; hydrogen bond N8-H···O16 2.17 Å, 1.77
4: C1-O2-C3-C4 152°; C4-C5-C6-O7 -158°; C5-C6-N8-C9 172°; C6-N8-C9-C10 -86°; C12-C13-S14-C15 -177°; hydrogen bond N8-H···O16 2.12 Å, 3.15